Geometry (calculated, gas phase, Å, at the energy minimum):

13
CH3BN4O4
H -0.629 1.228 -2.050
O 1.573 0.572 1.254
B 0.825 1.161 0.303
H 1.733 2.858 0.354
C -0.597 -0.843 -0.113
N 0.002 -1.616 0.769
O -1.588 -1.426 -0.742
N -0.681 -2.792 0.678
N -1.600 -2.765 -0.156
O -1.122 1.104 -1.232
H 1.310 -0.343 1.438
N -0.244 0.430 -0.381
O 1.019 2.431 -0.122
SMILES: OB(O)N(O)c1nnno1

34
C13H12BN5O3
H 0.447 -3.046 1.972
H 3.653 0.706 1.567
N -0.472 3.070 1.154
H -3.055 -0.288 -1.168
H -1.755 1.717 -1.773
H -2.268 -1.872 -1.018
H 0.315 2.682 -2.709
O -2.625 -3.104 1.209
H 0.154 -2.103 -1.478
C 0.840 3.407 1.095
N -1.063 -1.292 1.145
C 0.283 1.636 -2.439
B -1.353 -2.691 1.464
C 1.411 0.837 -2.603
C 1.361 -0.512 -2.266
H 2.323 1.263 -2.996
H -1.790 1.509 1.286
N 1.168 -1.410 1.585
H 2.233 -1.137 -2.396
O -0.411 -3.515 1.962
C 0.135 -0.629 1.326
C -0.938 -0.257 -1.559
C 1.579 1.285 1.296
C 2.632 0.356 1.513
H -2.726 -4.030 1.436
C -0.884 1.090 -1.919
N 1.873 2.604 1.187
C 0.268 0.801 1.257
N 2.423 -0.916 1.707
C -2.146 -0.801 -0.861
H 1.048 4.462 0.982
C 0.188 -1.056 -1.753
O -2.097 -0.551 0.565
C -0.750 1.786 1.230
SMILES: OB(O)N(OCc1ccccc1)c1nncc2ncncc12

35
C13H17BFNO2
H 2.524 -1.300 3.849
F 2.719 -0.005 -0.667
H 2.114 1.458 0.564
H 2.568 -2.402 1.781
C -4.002 0.968 -2.440
H -0.905 -1.376 -0.561
C -1.297 1.109 -1.713
H -0.235 -1.237 2.393
H -5.044 0.916 -2.722
C 1.759 -1.712 1.574
O 3.186 1.560 2.633
H 0.411 2.184 -1.020
H -0.946 -0.097 -3.449
H -0.191 0.560 0.740
C 0.440 0.245 -0.097
H 0.848 -3.187 0.253
C 1.874 0.414 0.376
C 0.710 -2.176 0.612
C 0.376 -2.070 2.076
C -1.694 0.400 -2.845
H 0.239 -2.986 2.631
N 2.148 -0.328 1.553
C -3.617 1.681 -1.308
H -4.361 2.188 -0.709
O 2.923 -0.430 3.869
C -2.276 1.749 -0.951
H 3.564 1.838 3.468
C 0.166 -1.221 -0.423
B 2.760 0.262 2.696
H -1.983 2.312 -0.073
C -3.036 0.328 -3.208
H 0.789 0.868 -2.122
H -3.325 -0.224 -4.091
C 0.146 1.158 -1.291
H 0.648 -1.447 -1.377
SMILES: OB(O)N1[C@@H](F)[C@@H](Cc2ccccc2)C[C@@H]2C[C@@H]21

35
C13H17BFNO2
B -2.900 1.514 -2.411
C -0.910 -0.534 0.734
H 0.451 0.960 0.020
H -2.341 2.482 1.870
C -1.794 1.899 1.144
C 2.065 -2.391 0.995
C -2.022 0.402 1.127
H -3.650 1.436 0.037
C -0.030 0.056 -0.359
H 4.568 -1.808 3.206
H -1.346 -1.473 0.376
H 0.623 -1.847 -1.126
C 3.885 -0.424 1.711
H -0.811 2.276 0.909
C -2.588 1.255 0.041
C 3.872 -1.634 2.398
H 2.946 -3.563 2.561
H 1.357 -3.161 0.716
O -2.451 1.484 -3.705
C -0.842 0.477 -1.570
H -0.284 -0.781 1.593
H 4.595 0.344 1.982
C 2.067 -1.182 0.302
C 2.960 -2.619 2.036
H -0.981 -0.365 -2.253
H -1.496 1.430 -3.765
N -2.085 1.115 -1.305
H 1.594 -0.478 -1.657
C 2.990 -0.203 0.672
H -4.604 2.209 -2.980
F -0.018 1.366 -2.321
C 1.077 -0.909 -0.798
H 3.009 0.739 0.136
O -4.185 1.920 -2.169
H -2.720 0.011 1.854
SMILES: OB(O)N1[C@@H]2C[C@@H]2C[C@@H](Cc2ccccc2)[C@@H]1F

23
C5H9BF3NO4
C 1.250 0.543 -1.766
C -0.143 1.159 -1.572
H 2.329 -0.753 -0.373
H -0.092 2.237 -1.438
C -0.689 0.518 -0.289
O 1.235 -0.524 -2.700
O -1.252 -1.954 1.065
H -0.773 0.946 -2.432
O 1.147 -2.362 1.205
H 1.971 1.259 -2.151
F -0.837 0.611 2.639
H 0.686 -1.222 -2.331
H -1.385 -2.712 1.631
H 0.940 -3.195 1.625
F -1.652 2.584 2.397
B 0.058 -1.617 0.833
C 1.598 0.050 -0.366
O -0.818 1.634 0.652
H 1.968 0.871 0.254
H -1.665 0.052 -0.377
C -1.485 1.418 1.789
N 0.303 -0.421 0.113
F -2.692 0.878 1.591
SMILES: OB(O)N1C[C@@H](O)C[C@@H]1OC(F)(F)F

25
C7H14BNO2
C 1.250 0.357 -0.048
H -1.297 0.886 -0.949
H -1.741 1.105 2.919
H -2.825 0.038 0.713
H -1.279 -0.619 -1.874
O 2.573 0.126 -2.808
C -1.935 -0.305 1.240
N 0.614 0.090 -1.320
H 0.078 -0.530 3.092
O 0.433 -0.348 -3.663
C -0.861 -0.838 0.284
H -0.974 -1.905 0.099
H 0.959 -0.412 -4.461
H 1.140 1.413 0.232
H -2.244 -1.088 1.935
H 2.317 0.132 -0.075
B 1.222 -0.036 -2.583
H -1.119 1.690 1.380
H 3.069 0.367 -2.028
C 0.503 -0.526 0.968
C -1.220 0.804 2.012
H 0.910 0.928 2.563
C -0.802 -0.088 -1.055
H 1.073 -1.436 1.146
C 0.156 0.193 2.278
SMILES: OB(O)N1C[C@H]2CCC[C@H]2C1